Proton affinities, computed (gas phase, 298.15 K, ±0.6 kcal/mol)

O=C(CCc1ccccc1)ON=CS:

ion formed: atom, proton affinity (kcal/mol)
O=C(CCc1ccccc1)O[NH+]=CS: N, 213.1
[OH+]=C(CCc1ccccc1)ON=CS: O, 208.8
O=C(CCc1ccccc1)[OH+]N=CS: O, 188.8
O=C(CCc1ccccc1)ON=C[SH2+]: S, 184.2

O=C(CCl)ON=CC1CO1:

O=C(CCl)O[NH+]=CC1CO1: N, 204.1
[OH+]=C(CCl)ON=CC1CO1: O, 196.5
O=C(CCl)ON=CC1C[OH+]1: O, 189.7

O=C(CO)ON=COC(F)(F)F:

OCC(=[OH+])ON=COC(F)(F)F: O, 195.1
O=C(CO)O[NH+]=COC(F)(F)F: N, 194.4
O=C(CO)[OH+]N=COC(F)(F)F: O, 175.8

O=C(COc1ccccc1)ON=CS:

O=C(COc1ccccc1)O[NH+]=CS: N, 209.0
[OH+]=C(COc1ccccc1)ON=CS: O, 201.8
O=C(C[OH+]c1ccccc1)ON=CS: O, 197.4
O=C(COc1ccccc1)[OH+]N=CS: O, 181.4
O=C(COc1ccccc1)ON=C[SH2+]: S, 180.9

O=C(COc1ccccc1)ON=Cc1ccco1:

O=C(COc1ccccc1)O[NH+]=Cc1ccco1: N, 216.6
[OH+]=C(COc1ccccc1)ON=Cc1ccco1: O, 207.6
O=C(C[OH+]c1ccccc1)ON=Cc1ccco1: O, 200.9
O=C(COc1ccccc1)[OH+]N=Cc1ccco1: O, 185.5

O=C(C[SiH3])ON=CF:

[OH+]=C(C[SiH3])ON=CF: O, 202.0
O=C(C[SiH3])O[NH+]=CF: N, 197.9

O=C(Cc1ccc(Cl)cc1)ON=CCCO:

O=C(Cc1ccc(Cl)cc1)O[NH+]=CCCO: N, 215.9
OCCC=NOC(=[OH+])Cc1ccc(Cl)cc1: O, 208.7

O=C(Cc1ccccc1)ON=CCCO:

O=C(Cc1ccccc1)O[NH+]=CCCO: N, 217.6
OCCC=NOC(=[OH+])Cc1ccccc1: O, 210.8

O=C(O)C=NOC(=O)CC(F)F:

O=C(O)C=[NH+]OC(=O)CC(F)F: N, 196.2
O=C(O)C=NOC(=[OH+])CC(F)F: O, 191.3
O=C(CC(F)F)ON=CC(O)=[OH+]: O, 190.1
O=C([OH2+])C=NOC(=O)CC(F)F: O, 170.8

O=C(O)CC(=O)ON=COC(F)(F)F:

O=C(O)CC(=[OH+])ON=COC(F)(F)F: O, 201.5
O=C(O)CC(=O)O[NH+]=COC(F)(F)F: N, 199.7

O=C(O)CCC(=O)ON=CC1CCC1:

O=C(O)CCC(=O)O[NH+]=CC1CCC1: N, 217.6
O=C(O)CCC(=[OH+])ON=CC1CCC1: O, 215.5

O=CC=NOC(=O)CC(F)F:

O=CC=[NH+]OC(=O)CC(F)F: N, 192.7
O=CC=NOC(=[OH+])CC(F)F: O, 188.6
O=C(CC(F)F)ON=CC=[OH+]: O, 184.1